## Calculated enthalpies of isomers (gas phase, 298.15 K)

### C5H6F3NO4 (±0.2 kcal/mol)

{"isomer": "COC(=O)/C(COC(F)(F)F)=N\\O", "enthalpy_above_the_lowest_of_these_kcal_per_mol": 1.2}
{"isomer": "COC(=O)/C(COC(F)(F)F)=N/O", "enthalpy_above_the_lowest_of_these_kcal_per_mol": 0.0}

### C8H13NO2S (±0.2 kcal/mol)

{"isomer": "C#CC/C=C\\N(C)CS(C)(=O)=O", "enthalpy_above_the_lowest_of_these_kcal_per_mol": 3.3}
{"isomer": "C#CC/C=C/N(C)CS(C)(=O)=O", "enthalpy_above_the_lowest_of_these_kcal_per_mol": 0.0}

### C10H8BF3N4O4 (±0.3 kcal/mol)

{"isomer": "OB(O)c1nc2nnccc2cc1/C=N\\OCOC(F)(F)F", "enthalpy_above_the_lowest_of_these_kcal_per_mol": 3.7}
{"isomer": "OB(O)c1nc2nnccc2cc1/C=N/OCOC(F)(F)F", "enthalpy_above_the_lowest_of_these_kcal_per_mol": 0.0}

### C5H9NO4 (±0.5 kcal/mol)

{"isomer": "COC(=O)ONC1(O)CC1", "enthalpy_above_the_lowest_of_these_kcal_per_mol": 68.8}
{"isomer": "O=C(O)[C@@H]1C[C@H](NO)CO1", "enthalpy_above_the_lowest_of_these_kcal_per_mol": 48.8}
{"isomer": "NC[C@@H](O)C(=O)OCC=O", "enthalpy_above_the_lowest_of_these_kcal_per_mol": 25.2}
{"isomer": "CO[C@@H]1COCN1C(=O)O", "enthalpy_above_the_lowest_of_these_kcal_per_mol": 20.9}
{"isomer": "CCOC(=O)[C@@H](O)C(N)=O", "enthalpy_above_the_lowest_of_these_kcal_per_mol": 0.0}